Calculated geometry and vibrations (isolated molecules, Å, at the energy minimum)

**COC(=O)[C@H]1CCC[C@H](NS(=O)(=O)c2nnc(Br)s2)CC1, C11H16BrN3O4S2**

Harmonic vibrations (cm^-1): 12, 20, 31, 38, 48, 78, 81, 97, 116, 134, 154, 175, 198, 203, 218, 230, 240, 263, 292, 309, 321, 350, 367, 397, 407, 420, 450, 467, 484, 509, 548, 575, 609, 623, 638, 670, 696, 754, 760, 770, 835, 857, 893, 914, 932, 966, 973, 1029, 1046, 1050, 1057, 1067, 1075, 1080, 1106, 1120, 1164, 1167, 1185, 1197, 1212, 1218, 1221, 1238, 1261, 1294, 1301, 1329, 1346, 1354, 1363, 1381, 1391, 1398, 1408, 1414, 1419, 1423, 1450, 1458, 1479, 1494, 1495, 1496, 1498, 1508, 1509, 1514, 1793, 3004, 3017, 3027, 3036, 3039, 3043, 3051, 3065, 3077, 3078, 3096, 3104, 3107, 3147, 3180, 3568
Zero-point energy: 746.3 kJ/mol
Entropy at 298.15 K (vibrations below 60 cm^-1 counted as 60): 646.1 J/(mol K)
Rotational constants (GHz): 0.372, 0.081, 0.071

37
COC(=O)[C@H]1CCC[C@H](NS(=O)(=O)c2nnc(Br)s2)CC1
C 1.263 -0.881 5.527
O 0.684 -0.318 4.345
C 1.017 -0.949 3.206
O 1.730 -1.920 3.173
C 0.412 -0.254 2.009
C 1.117 1.105 1.849
C 0.892 1.784 0.498
C -0.526 1.673 -0.063
C -0.710 0.425 -0.921
N -1.989 0.508 -1.659
S -2.031 1.116 -3.142
O -3.369 1.042 -3.613
O -1.283 2.327 -3.175
C -1.081 -0.027 -4.122
N -0.919 -1.269 -3.774
N -0.185 -1.976 -4.691
C 0.170 -1.224 -5.686
Br 1.173 -1.856 -7.116
S -0.338 0.419 -5.604
C -0.716 -0.903 -0.174
C 0.463 -1.141 0.766
H 0.916 -0.262 6.346
H 2.348 -0.861 5.463
H 0.935 -1.909 5.656
H -0.635 -0.065 2.262
H 0.776 1.758 2.653
H 2.192 0.966 1.994
H 1.156 2.836 0.605
H 1.588 1.378 -0.240
H -1.274 1.685 0.735
H -0.733 2.530 -0.701
H 0.107 0.401 -1.651
H -2.606 -0.287 -1.567
H -1.640 -0.963 0.411
H -0.754 -1.699 -0.921
H 1.411 -1.009 0.241
H 0.440 -2.183 1.081

**COC(=O)[C@H]1CCC[C@@H](NS(=O)(=O)c2nnc(Br)s2)CC1, C11H16BrN3O4S2**

Harmonic vibrations (cm^-1): 11, 15, 20, 31, 45, 82, 90, 96, 118, 121, 156, 186, 200, 202, 216, 238, 241, 272, 302, 310, 321, 337, 350, 387, 412, 426, 452, 481, 492, 529, 551, 580, 587, 622, 634, 671, 721, 754, 770, 788, 818, 872, 883, 907, 919, 974, 979, 1014, 1039, 1047, 1054, 1070, 1075, 1079, 1102, 1120, 1145, 1163, 1185, 1195, 1210, 1218, 1223, 1240, 1248, 1283, 1316, 1337, 1345, 1352, 1375, 1387, 1393, 1402, 1407, 1415, 1418, 1421, 1450, 1457, 1479, 1490, 1494, 1496, 1496, 1505, 1508, 1515, 1792, 3016, 3022, 3030, 3034, 3044, 3045, 3053, 3066, 3079, 3082, 3089, 3094, 3107, 3148, 3180, 3570
Zero-point energy: 746.4 kJ/mol
Entropy at 298.15 K (vibrations below 60 cm^-1 counted as 60): 643.5 J/(mol K)
Rotational constants (GHz): 0.545, 0.071, 0.066

37
COC(=O)[C@H]1CCC[C@@H](NS(=O)(=O)c2nnc(Br)s2)CC1
C 3.660 4.521 1.045
O 2.550 3.643 1.265
C 2.542 2.550 0.482
O 3.403 2.311 -0.326
C 1.311 1.709 0.716
C 0.204 2.274 -0.187
C -1.108 1.493 -0.193
C -1.001 0.142 -0.901
C -0.574 -1.014 -0.001
N -0.139 -2.113 -0.892
S -0.524 -3.631 -0.545
O -0.254 -3.880 0.831
O -0.018 -4.466 -1.577
C -2.299 -3.680 -0.673
N -2.964 -2.827 -1.394
N -4.314 -3.066 -1.374
C -4.596 -4.094 -0.634
Br -6.333 -4.702 -0.381
S -3.255 -4.864 0.122
C 0.521 -0.688 1.011
C 1.633 0.229 0.503
H 4.595 4.000 1.233
H 3.528 5.338 1.744
H 3.656 4.885 0.021
H 1.008 1.855 1.756
H 0.583 2.318 -1.213
H 0.010 3.302 0.123
H -1.483 1.364 0.825
H -1.850 2.097 -0.716
H -0.275 0.241 -1.714
H -1.951 -0.132 -1.361
H -1.451 -1.357 0.555
H -0.212 -1.933 -1.884
H 0.935 -1.636 1.349
H 0.053 -0.232 1.887
H 1.857 0.038 -0.548
H 2.551 0.005 1.046

**CO[C@H]1C[C@H]2CCO[C@H]2C1, C8H14O2**

Harmonic vibrations (cm^-1): 72, 84, 124, 208, 237, 282, 343, 374, 391, 449, 575, 614, 762, 770, 802, 809, 850, 912, 945, 955, 958, 990, 1015, 1056, 1066, 1083, 1122, 1132, 1165, 1183, 1190, 1213, 1222, 1244, 1263, 1277, 1296, 1318, 1329, 1343, 1349, 1368, 1384, 1399, 1402, 1462, 1478, 1488, 1490, 1504, 1517, 1523, 2983, 2993, 2999, 3018, 3045, 3050, 3061, 3068, 3078, 3100, 3115, 3127, 3132, 3135
Zero-point energy: 564.0 kJ/mol
Entropy at 298.15 K (vibrations below 60 cm^-1 counted as 60): 393.2 J/(mol K)
Rotational constants (GHz): 2.132, 1.125, 1.055

24
CO[C@H]1C[C@H]2CCO[C@H]2C1
C -1.389 2.033 1.391
O -0.937 1.439 0.198
C 0.478 1.354 0.129
C 1.044 0.208 0.975
C 0.833 -1.054 0.131
C -0.516 -1.761 0.327
C -0.916 -2.093 -1.100
O -0.501 -0.965 -1.853
C 0.765 -0.562 -1.341
C 0.863 0.960 -1.291
H -1.132 1.439 2.273
H -0.967 3.036 1.514
H -2.471 2.107 1.322
H 0.903 2.323 0.419
H 2.111 0.389 1.124
H 0.586 0.140 1.961
H 1.649 -1.762 0.268
H -0.442 -2.640 0.966
H -1.242 -1.069 0.753
H -0.402 -2.997 -1.451
H -1.986 -2.215 -1.249
H 1.552 -1.004 -1.958
H 1.894 1.267 -1.472
H 0.222 1.428 -2.034